One bond to hydrogen stretched or pressed, computed positions (Å) and forces (kcal/mol/Å, ±0.2). Atoms in the order of the SMILES, hydrogens last

molecule,bond,relaxed length (Å),length (Å),"force on H, away from its neighbour (kcal/mol/Å)",energy above the relaxed shape (kcal/mol)
C=C[C@@H](N=C=O)c1ccc([N+](=O)[O-])cc1,C3–H19,1.093,1.006,83.9,3.4
O=C1N[C@@H](OC(F)(F)F)[C@H]1C(F)(F)F,C10–H17,1.087,1.000,87.2,3.5
O=C(CBr)OC(=O)CC(F)F,C3–H12,1.082,1.190,-63.7,3.8

C=C[C@@H](N=C=O)c1ccc([N+](=O)[O-])cc1

atom x y z Fx Fy Fz
C1 2.154 1.829 1.995 -0.3 -0.7 -0.2
C2 0.910 1.560 1.607 -0.8 1.4 -0.5
C3 0.335 0.171 1.596 -54.4 51.3 -27.0
N4 -0.813 0.078 2.482 -1.6 0.1 0.2
C5 -1.002 0.501 3.597 -0.4 0.4 1.7
O6 -1.308 0.853 4.667 0.1 -0.1 -0.8
C7 -0.058 -0.244 0.192 -0.7 0.8 -1.5
C8 -1.371 -0.550 -0.149 0.2 0.1 -0.1
C9 -1.692 -0.926 -1.448 0.2 -0.2 -0.1
C10 -0.679 -0.989 -2.389 0.0 -0.4 -0.2
N11 -1.008 -1.395 -3.761 0.2 0.5 0.1
O12 -0.096 -1.433 -4.573 0.0 -0.1 -0.1
O13 -2.173 -1.668 -4.007 -0.3 -0.1 -0.1
C14 0.640 -0.689 -2.080 0.0 0.1 0.4
C15 0.942 -0.313 -0.781 -0.7 -0.3 0.6
H16 2.538 2.838 1.988 0.0 0.1 0.2
H17 2.821 1.044 2.327 0.0 0.1 0.1
H18 0.243 2.348 1.278 0.0 0.4 -0.1
H19 1.037 -0.470 1.924 58.4 -53.5 27.6
H20 -2.141 -0.500 0.606 -0.2 0.0 0.1
H21 -2.702 -1.171 -1.734 0.0 0.1 0.0
H22 1.396 -0.753 -2.845 0.2 -0.1 -0.2
H23 1.963 -0.066 -0.521 -0.1 0.1 -0.1

O=C1N[C@@H](OC(F)(F)F)[C@H]1C(F)(F)F

atom x y z Fx Fy Fz
O1 -0.802 -2.014 -2.246 -0.1 -0.3 -0.4
C2 -0.304 -1.277 -1.451 -0.3 1.4 0.4
N3 0.350 -0.072 -1.552 0.1 0.3 -0.9
C4 0.652 0.057 -0.150 -0.8 0.4 0.1
O5 0.002 1.138 0.500 0.6 0.4 0.1
C6 0.703 2.286 0.509 -0.1 -0.3 -0.3
F7 1.063 2.658 -0.729 -0.1 -0.1 0.4
F8 1.830 2.186 1.217 -0.1 0.0 -0.1
F9 -0.044 3.228 1.035 -0.1 0.1 -0.1
C10 -0.061 -1.293 0.079 -52.0 60.7 -23.2
C11 -1.292 -1.321 0.950 -0.7 2.0 -1.6
F12 -2.240 -0.493 0.520 -0.4 0.0 0.4
F13 -1.803 -2.553 0.960 0.1 -0.5 -0.1
F14 -0.998 -0.995 2.211 0.3 0.0 0.4
H15 0.625 0.482 -2.346 0.1 0.0 -0.2
H16 1.712 0.075 0.094 -0.3 -0.2 -0.1
H17 0.552 -2.026 0.373 53.8 -63.9 25.2

O=C(CBr)OC(=O)CC(F)F

atom x y z Fx Fy Fz
O1 -0.422 -3.314 0.079 0.3 0.5 -0.7
C2 -0.304 -2.203 0.485 -0.4 -3.3 1.4
C3 -0.678 -1.791 1.886 -6.7 -48.8 33.2
Br4 0.721 -0.758 2.737 -0.5 -0.5 -0.1
O5 0.283 -1.248 -0.333 0.1 0.7 0.1
C6 -0.183 0.036 -0.332 -0.5 -0.5 0.3
O7 -1.258 0.353 0.089 0.4 0.0 0.0
C8 0.836 0.957 -0.933 0.0 0.9 -0.2
C9 0.221 2.269 -1.345 0.5 -0.8 0.1
F10 1.210 3.124 -1.709 -0.2 -0.1 0.0
F11 -0.568 2.078 -2.431 0.0 0.2 -0.2
H12 -0.840 -2.781 2.526 7.9 52.6 -35.1
H13 -1.567 -1.171 1.878 -0.6 -1.1 1.1
H14 1.602 1.135 -0.177 -0.1 0.0 0.0
H15 1.314 0.488 -1.791 0.0 -0.2 -0.2
H16 -0.379 2.737 -0.569 -0.1 0.3 0.2